Effects of one substituent (calculated, isolated molecules, 298.15 K, ±0.6 kcal/mol):

Bond dissociation enthalpy:

substituent     molecule               product                        bond dissociation enthalpy (kcal/mol)
cyano           CC(C)NC(C#N)C(=O)O     CC(C)N[C](C#N)C(=O)O + [H]     70.7
silyl           CC(C)NC([SiH3])C(=O)O  CC(C)N[C]([SiH3])C(=O)O + [H]  78.0
difluoromethyl  CC(C)NC(C(=O)O)C(F)F   CC(C)N[C](C(=O)O)C(F)F + [H]   79.5
H               CC(C)NCC(=O)O          CC(C)N[CH]C(=O)O + [H]         79.7
propargyl       C#CCC(NC(C)C)C(=O)O    C#CC[C](NC(C)C)C(=O)O + [H]    80.3
aminomethyl     CC(C)NC(CN)C(=O)O      CC(C)N[C](CN)C(=O)O + [H]      82.6

Proton affinity:

substituent    molecule                      product                           proton affinity (kcal/mol)
cyano          CC(=O)OCNS(=O)(=O)CC#N        CC(=O)OCNS(=O)(=[OH+])CC#N        187.3
chloro         CC(=O)OCNS(=O)(=O)CCl         CC(=O)OCNS(=O)(=[OH+])CCl         192.8
carboxy        CC(=O)OCNS(=O)(=O)CC(=O)O     CC(=O)OCNS(=O)(=[OH+])CC(=O)O     193.5
formyl         CC(=O)OCNS(=O)(=O)CC=O        CC(=O)OCNS(=O)(=[OH+])CC=O        195.3
H              CC(=O)OCNS(C)(=O)=O           CC(=O)OCNS(C)(=O)=[OH+]           199.5
methylthio     CSCS(=O)(=O)NCOC(C)=O         CSCS(=O)(=[OH+])NCOC(C)=O         199.7
acetoxy        CC(=O)OCNS(=O)(=O)COC(C)=O    CC(=O)OCNS(=O)(=[OH+])COC(C)=O    199.9
methyl         CCS(=O)(=O)NCOC(C)=O          CCS(=O)(=[OH+])NCOC(C)=O          201.5
acetyl         CC(=O)CS(=O)(=O)NCOC(C)=O     CC(=O)CS(=O)(=[OH+])NCOC(C)=O     202.7
hydroxymethyl  CC(=O)OCNS(=O)(=O)CCO         CC(=O)OCNS(=O)(=[OH+])CCO         203.3
benzyl         CC(=O)OCNS(=O)(=O)CCc1ccccc1  CC(=O)OCNS(=O)(=[OH+])CCc1ccccc1  204.8
dimethylamino  CC(=O)OCNS(=O)(=O)CN(C)C      CC(=O)OCNS(=O)(=[OH+])CN(C)C      207.2